Reaction enthalpies from bond strengths, computed (isolated molecules, 298.15 K, bond dissociation enthalpies in kcal/mol, ±0.6 kcal/mol):

O=C(CC1CC1)c1cccc(Cl)c1 + BrBr → O=C(CBr)c1cccc(Cl)c1 + BrC1CC1
Broken: C-C in O=C(CC1CC1)c1cccc(Cl)c1 92.8, Br-Br in BrBr 46.0
Formed: C-Br in O=C(CBr)c1cccc(Cl)c1 62.3, C-Br in BrC1CC1 77.5
ΔH = 138.8 - 139.8 = -1.0 kcal/mol